**Reaction enthalpies from bond strengths, computed (isolated molecules, 298.15 K, bond dissociation enthalpies in kcal/mol, ±0.5 kcal/mol)**

Cc1ncno1 + F → CF + c1ncon1; broken C-C in Cc1ncno1 115.0, F-H in F 136.3; formed C-F in CF 110.3, C-H in c1ncon1 119.4; ΔH 251.3 - 229.7 = 21.6 kcal/mol

NC(=O)c1nnsn1 + CCl → CC(=O)c1nnsn1 + NCl; broken C-N in NC(=O)c1nnsn1 104.0, C-Cl in CCl 83.6; formed C-C in CC(=O)c1nnsn1 88.9, N-Cl in NCl 61.3; ΔH 187.6 - 150.2 = 37.4 kcal/mol

CC(C)C(C)C[N+](=O)[O-] + Br → CC(C)Br + CCC[N+](=O)[O-]; broken C-C in CC(C)C(C)C[N+](=O)[O-] 85.5, Br-H in Br 87.2; formed C-Br in CC(C)Br 71.2, C-H in CCC[N+](=O)[O-] 99.2; ΔH 172.7 - 170.4 = 2.3 kcal/mol

CS(=O)COP(=O)(O)O + O → CS(=O)CO + O=P(O)(O)O; broken C-O in CS(=O)COP(=O)(O)O 97.3, O-H in O 118.6; formed C-O in CS(=O)CO 96.0, O-H in O=P(O)(O)O 114.7; ΔH 215.9 - 210.7 = 5.2 kcal/mol